**Isomers, computed (gas phase, 298.15 K)**

C11H18OS (±2 kJ/mol):

| isomer | enthalpy above the lowest of these (kJ/mol) |
| --- | --- |
| CCC(=O)[C@H]1CC[C@H]2SCC[C@]21C | 0 |
| O[C@H]1CC[C@H]2SCC[C@H]3C[C@H]3[C@@H]2C1 | 96 |

C15H16N2O4S (±1.3 kJ/mol):

| isomer | enthalpy above the lowest of these (kJ/mol) |
| --- | --- |
| Nc1ccc2ccc(S(=O)(=O)[C@H]3CCC[C@H]3C(=O)O)cc2n1 | 18 |
| Nc1ccc2ccc(S(=O)(=O)[C@H]3CCC[C@@H]3C(=O)O)cc2n1 | 0 |

C4H5Cl (±1 kJ/mol):

| isomer | enthalpy above the lowest of these (kJ/mol) |
| --- | --- |
| C=C/C=C\Cl | 0 |
| ClCC1C=C1 | 143 |

C9H11ClO (±2 kJ/mol):

| isomer | enthalpy above the lowest of these (kJ/mol) |
| --- | --- |
| C=CC[C@H](Cl)Cc1ccco1 | 84 |
| CCc1cccc(OCCl)c1 | 0 |
| ClC[C@@H]1C=C[C@@H]([C@H]2CO2)C=C1 | 175 |
| Cc1ccc(COCCl)cc1 | 2 |
| CC#C[C@H]1CC[C@H](CCl)C1=O | 121 |

C5H11NS (±0.7 kJ/mol):

| isomer | enthalpy above the lowest of these (kJ/mol) |
| --- | --- |
| CCC/C=N\CS | 12 |
| CCC/C=N/CS | 0 |

C14H15F4NO (±4 kJ/mol):

| isomer | enthalpy above the lowest of these (kJ/mol) |
| --- | --- |
| C[C@H](c1ccc(F)cn1)[C@H]1CO[C@@H]2[C@H](C1)[C@H]2C(F)(F)F | 0 |
| C#CCc1cc(OC)c(C)c(N(C)CC(F)(F)F)c1F | 125 |

C11H13BN4O5S (±4 kJ/mol):

| isomer | enthalpy above the lowest of these (kJ/mol) |
| --- | --- |
| CC(=O)c1c(NS(=O)(=O)c2ccnc(C)c2)ncn1B(O)O | 0 |
| CCOB(O)/C=C(\COc1ccc(S)nn1)Oc1conn1 | 508 |

C16H23N5O (±1.3 kJ/mol):

| isomer | enthalpy above the lowest of these (kJ/mol) |
| --- | --- |
| O=Cc1nnn(/C=C/[C@H]2CCC[C@@H]3[C@@H]4CCNCC[C@@H]4[C@H]32)n1 | 24 |
| O=Cc1nnn(/C=C/[C@H]2CCC[C@@H]3[C@@H]4CCNCC[C@H]4[C@H]32)n1 | 81 |
| O=Cc1nnn(/C=C/[C@H]2CCC[C@H]3[C@@H]4CCNCC[C@H]4[C@H]32)n1 | 20 |
| O=Cc1nnn(/C=C/[C@H]2CCC[C@H]3[C@H]4CCNCC[C@@H]4[C@H]32)n1 | 0 |